Distorted molecules: computed positions (Å) and forces (meV/Å, ±9); atoms in the order of the SMILES, hydrogens last

## CP(C)CC(=O)CCF

Energy above the relaxed shape: 3105 meV

{"atoms": ["C", "P", "C", "C", "C", "O", "C", "C", "F", "H", "H", "H", "H", "H", "H", "H", "H", "H", "H", "H", "H"],
 "positions": [[-0.827, 2.254, -0.439], [-0.267, 1.794, 1.227], [-1.363, 0.454, 1.46], [1.276, 0.833, 0.483], [1.043, -0.164, -0.407], [0.89, 0.212, -1.734], [0.937, -1.602, -0.136], [0.183, -2.445, -1.17], [-1.219, -2.026, -1.195], [-0.954, 1.638, -1.175], [-0.177, 3.13, -0.922], [-1.668, 2.848, -0.155], [-1.592, -0.199, 0.649], [-1.092, -0.228, 2.355], [-2.162, 0.999, 1.79], [1.808, 0.396, 1.375], [1.985, 1.609, 0.148], [0.409, -1.55, 0.917], [1.799, -2.094, -0.011], [0.476, -2.134, -2.221], [0.106, -3.427, -0.85]],
 "forces": [[2123.0, 6985.0, 3205.0], [3151.0, -387.0, -2176.0], [1287.0, -3024.0, 2107.0], [2131.0, 2857.0, 5470.0], [-1104.0, -30.0, -10986.0], [638.0, -1832.0, 5927.0], [-4911.0, 1004.0, 1788.0], [-1912.0, 4186.0, -1070.0], [1096.0, -281.0, 386.0], [-1003.0, -4183.0, -3750.0], [-773.0, -1857.0, 1292.0], [-1409.0, 139.0, -435.0], [-222.0, -167.0, -802.0], [-189.0, 1190.0, -1257.0], [-2885.0, 832.0, 732.0], [-542.0, 293.0, -399.0], [-668.0, -265.0, -346.0], [731.0, -1000.0, -1790.0], [3722.0, -1337.0, 765.0], [286.0, -1117.0, 1379.0], [453.0, -2002.0, -38.0]]}

## CN(C)[C@@H](F)Cc1ccc(F)cc1

Energy above the relaxed shape: 4115 meV

{"atoms": ["C", "N", "C", "C", "F", "C", "C", "C", "C", "C", "F", "C", "C", "H", "H", "H", "H", "H", "H", "H", "H", "H", "H", "H", "H", "H"],
 "positions": [[-3.574, 0.129, 0.327], [-2.252, 0.475, -0.488], [-2.567, 0.181, -1.905], [-1.072, -0.078, 0.06], [-1.195, -1.433, 0.007], [0.146, 0.346, -0.74], [1.422, 0.197, -0.045], [1.842, -1.199, 0.122], [3.036, -1.375, 0.824], [3.785, -0.376, 1.434], [4.907, -0.591, 2.125], [3.131, 0.903, 1.294], [2.054, 1.209, 0.639], [-3.19, 0.522, 1.398], [-3.623, -0.912, 0.37], [-4.354, 0.727, 0.094], [-1.777, 0.444, -2.519], [-3.598, 0.609, -2.236], [-2.63, -0.929, -1.853], [-1.081, 0.446, 1.118], [0.11, 1.526, -1.019], [0.159, -0.031, -1.767], [1.375, -1.874, -0.508], [3.498, -2.487, 0.942], [3.747, 1.759, 1.975], [1.599, 2.012, 0.559]],
 "forces": [[7388.0, 1501.0, 3133.0], [-3651.0, 1825.0, -230.0], [-2233.0, -1782.0, 2019.0], [-1403.0, 2911.0, 270.0], [711.0, -1419.0, 974.0], [-188.0, 4209.0, -1652.0], [9.0, -4826.0, 494.0], [1670.0, 5031.0, 462.0], [2174.0, -4648.0, 644.0], [-3505.0, 1486.0, -1524.0], [-590.0, 274.0, -363.0], [8248.0, 1566.0, 6120.0], [182.0, -7074.0, -1942.0], [-1266.0, -1119.0, -1940.0], [-955.0, -1584.0, -82.0], [-2365.0, 1358.0, -1345.0], [1216.0, 777.0, -1377.0], [2074.0, -543.0, 705.0], [-355.0, 355.0, -1165.0], [564.0, -1985.0, -1478.0], [-617.0, -2403.0, 977.0], [-66.0, -731.0, 376.0], [-675.0, -1695.0, -485.0], [-1212.0, 2586.0, -388.0], [-1834.0, -2066.0, -2035.0], [-3321.0, 7995.0, -173.0]]}

## COC/C=C\OCCl

Energy above the relaxed shape: 233 meV

{"atoms": ["C", "O", "C", "C", "C", "O", "C", "Cl", "H", "H", "H", "H", "H", "H", "H", "H", "H"],
 "positions": [[0.353, 1.31, 1.871], [-1.007, 1.358, 1.722], [-1.504, 0.322, 0.874], [-1.18, 0.583, -0.578], [-0.38, -0.198, -1.298], [0.18, -1.329, -0.776], [1.288, -1.762, -1.421], [2.76, -0.761, -1.13], [0.883, 1.394, 0.874], [0.66, 0.347, 2.306], [0.694, 2.115, 2.477], [-1.185, -0.603, 1.176], [-2.588, 0.373, 1.016], [-1.562, 1.457, -1.101], [-0.143, 0.017, -2.335], [1.492, -2.784, -1.059], [1.198, -1.765, -2.532]],
 "forces": [[1724.0, -1043.0, -1549.0], [-1382.0, -8.0, -167.0], [-1392.0, 3101.0, -931.0], [154.0, -152.0, 104.0], [-139.0, 410.0, -67.0], [-480.0, 247.0, 309.0], [811.0, -1258.0, -1127.0], [-111.0, 3.0, 188.0], [-421.0, -71.0, 883.0], [108.0, 181.0, 71.0], [31.0, 606.0, 588.0], [1067.0, -2347.0, 768.0], [149.0, -79.0, -83.0], [-120.0, -149.0, 362.0], [73.0, -111.0, 33.0], [93.0, 632.0, -164.0], [-163.0, 40.0, 781.0]]}